Computed deprotonation enthalpies (gas phase, 298.15 K, machine-learned potential, ±2 kJ/mol)

CSc1ccc2c(O)c[nH]c2c1

ion formed	atom	deprotonation enthalpy (kJ/mol)
CSc1ccc2c(O)c[n-]c2c1	N	1442
CSc1ccc2c([O-])c[nH]c2c1	O	1461

NNc1ncc(Cl)[nH]1

ion formed	atom	deprotonation enthalpy (kJ/mol)
NNc1ncc(Cl)[n-]1	N	1406
N[N-]c1ncc(Cl)[nH]1	N	1490
[NH-]Nc1ncc(Cl)[nH]1	N	1545

O=S(=O)(CCc1ccccc1)NCF

ion formed	atom	deprotonation enthalpy (kJ/mol)
O=S(=O)(CCc1ccccc1)[N-]CF	N	1409
O=S(=O)([CH-]Cc1ccccc1)NCF	C	1521

CCc1c[nH]c2cc(Cc3ccccc3)ccc12

ion formed	atom	deprotonation enthalpy (kJ/mol)
CCc1c[n-]c2cc(Cc3ccccc3)ccc12	N	1455

NCc1cc(N)nc(C(N)=O)c1

ion formed	atom	deprotonation enthalpy (kJ/mol)
[NH-]c1cc(CN)cc(C(N)=O)n1	N	1475
[NH-]C(=O)c1cc(CN)cc(N)n1	N	1518
[NH-]Cc1cc(N)nc(C(N)=O)c1	N	1597

COCC(C)(C)O

ion formed	atom	deprotonation enthalpy (kJ/mol)
COCC(C)(C)[O-]	O	1562

OC(S)c1cccs1

ion formed	atom	deprotonation enthalpy (kJ/mol)
OC([S-])c1cccs1	S	1418

CN(CC(=O)Oc1ccccc1)c1ncccc1Oc1ccco1

ion formed	atom	deprotonation enthalpy (kJ/mol)
CN([CH-]C(=O)Oc1ccccc1)c1ncccc1Oc1ccco1	C	1466

O=C(Nc1ncc[nH]1)c1ccc(C=NO)c2nnncc12

ion formed	atom	deprotonation enthalpy (kJ/mol)
O=C([N-]c1ncc[nH]1)c1ccc(C=NO)c2nnncc12	N	1353
O=C(Nc1ncc[nH]1)c1ccc(C=N[O-])c2nnncc12	O	1381
O=C(Nc1ncc[n-]1)c1ccc(C=NO)c2nnncc12	N	1389